**Calculated reaction energies (isolated molecules, 298.15 K, ±0.02 eV)**

| reaction | type | heat of reaction (eV) |
| --- | --- | --- |
| C=CCC(C)(C)Cl + O ⇌ C=CCC(C)(C)O + Cl | exchange of chlorine for hydroxyl | 0.174 |
| C=CCC(C)(C)Cl ⇌ C=CCC(=C)C + Cl | loss of hydrogen chloride | 0.777 |
| C=CCC(C)(C)Cl + BrBr ⇌ CC(C)(Cl)CC(Br)CBr | addition of bromine to the C=C bond | -1.199 |
| C=CCC(C)(C)Cl + Cl ⇌ CC(Cl)CC(C)(C)Cl | addition of hydrogen chloride to the C=C bond | -0.700 |
| C=CCC(C)(C)Cl ⇌ C=CC=C(C)C + Cl | loss of hydrogen chloride | 0.545 |
| C=CCC(C)(C)Cl + C ⇌ C=CC + CC(C)(C)Cl | exchange of groups with methane | 0.094 |
| C=CCC(C)(C)Cl + ClCl ⇌ C=CC(Cl)C(C)(C)Cl + Cl | chlorination of a saturated carbon | -1.221 |
| C=CCC(C)(C)Cl + ClCl ⇌ C=CCC(C)(Cl)CCl + Cl | chlorination of a saturated carbon | -1.223 |